Proton affinities, calculated (isolated molecules, 298.15 K, ±0.02 eV)

CSC=CN=[N+]=[N-]:

ion formed: atom, proton affinity (eV)
C[SH+]C=CN=[N+]=[N-]: S, 8.699

CC(=O)NCNCN:

CC(=O)NCNC[NH3+]: N, 10.242
CC(=O)NC[NH2+]CN: N, 9.992
CC(=[OH+])NCNCN: O, 9.703

CN=CCC(=O)O:

C[NH+]=CCC(=O)O: N, 9.788

Cc1nncn1C(F)F:

Cc1[nH+]ncn1C(F)F: N, 9.485
Cc1n[nH+]cn1C(F)F: N, 9.445

C=C(C)C1CCC1SC:

C=C(C)C1CCC1[SH+]C: S, 8.937

CC1CCC=C1CO:

CC1CCC=C1C[OH2+]: O, 8.327

COC1CCCC1CO:

C[OH+]C1CCCC1CO: O, 9.241

C#CCOCC#C:

C#CC[OH+]CC#C: O, 8.154

CPc1ccncc1:

CPc1cc[nH+]cc1: N, 9.840
C[PH2+]c1ccncc1: P, 9.204

CP(C)n1cccn1:

CP(C)n1ccc[nH+]1: N, 9.624
C[PH+](C)n1cccn1: P, 9.441